Geometry and vibrations, computed (isolated molecules, Å, at the energy minimum):

**CC(=O)OC(C)(C)CC(C)C, C9H18O2**

Frequencies (harmonic, cm-1): 52, 55, 71, 96, 157, 185, 193, 230, 240, 264, 282, 290, 319, 335, 353, 389, 415, 444, 467, 547, 616, 646, 783, 833, 857, 897, 936, 944, 952, 973, 983, 1017, 1028, 1048, 1070, 1105, 1141, 1197, 1208, 1235, 1276, 1296, 1323, 1339, 1380, 1400, 1404, 1406, 1410, 1422, 1424, 1479, 1480, 1487, 1487, 1496, 1498, 1502, 1503, 1512, 1520, 1523, 1788, 3024, 3025, 3028, 3030, 3044, 3048, 3063, 3095, 3096, 3104, 3109, 3117, 3126, 3128, 3136, 3138, 3156, 3179
Zero-point energy: 162.8 kcal/mol
Entropy at 298.15 K (vibrations below 60 cm^-1 counted as 60): 477.8 J/(mol K)
Rotational constants (GHz): 1.334, 0.847, 0.688

29
C9H18O2
C -0.4299 -0.6440 0.8348
H 0.8955 -2.3311 -1.9175
H -0.5480 -0.9659 1.8741
H 1.7492 0.1468 2.2874
H -0.4314 1.2730 2.8811
H -1.4363 -0.5381 0.4289
O 0.2966 1.3841 -0.4041
C -0.4652 -3.0572 0.2658
H 0.0467 -3.8872 -0.2210
H -1.6254 1.6419 1.6261
C 0.2130 0.7431 0.9084
O -1.9379 1.4160 -0.7638
H -0.4926 -1.2458 -1.8647
C -0.8088 1.6537 -1.1137
H 2.0713 1.6762 1.4551
C 0.4760 -1.4632 -1.4081
H 2.2672 0.1470 0.5949
C 1.6683 0.6716 1.3360
H 1.2962 -1.8859 0.5225
H -0.5832 -3.3027 1.3214
C -0.5658 1.6372 1.8628
C -0.4373 2.2905 -2.4227
H -0.1839 2.6567 1.8116
C 0.3050 -1.7534 0.0800
H 0.1850 1.6050 -2.9951
H 0.1438 3.1924 -2.2428
H 1.1315 -0.6136 -1.5878
H -1.3381 2.5271 -2.9773
H -1.4616 -2.9739 -0.1723

**CC(=O)OC(C)(C)CC=O, C7H12O3**

Frequencies (harmonic, cm-1): 48, 84, 96, 118, 152, 185, 210, 232, 265, 290, 323, 347, 410, 440, 457, 613, 624, 720, 727, 795, 862, 932, 949, 970, 989, 1042, 1051, 1064, 1072, 1172, 1194, 1286, 1297, 1327, 1371, 1406, 1411, 1420, 1430, 1459, 1480, 1488, 1494, 1498, 1512, 1525, 1781, 1787, 2925, 3031, 3050, 3056, 3066, 3084, 3127, 3137, 3141, 3157, 3161, 3180
Zero-point energy: 115.1 kcal/mol
Entropy at 298.15 K (vibrations below 60 cm^-1 counted as 60): 440.4 J/(mol K)
Rotational constants (GHz): 2.604, 0.812, 0.747

22
C7H12O3
H 1.4379 -0.0478 1.2232
C -0.4145 -0.3428 0.1470
C 0.8199 -0.8753 0.8685
C -1.2333 -1.4721 -0.4504
O 1.2007 1.9458 0.1182
H 1.6518 2.9850 -2.1619
H -1.7374 -0.0549 1.7982
H 1.5866 1.3619 -2.8912
O 0.0311 0.3919 -1.0381
H 1.5107 -2.1516 2.5119
O -0.4907 -2.0797 2.5130
C 0.5812 -1.7714 2.0508
H 0.1164 2.3148 -2.7703
C 1.0572 2.0857 -2.2749
H -0.6159 -2.0806 -1.1099
H -1.6352 -2.0958 0.3433
C 0.7878 1.4946 -0.9213
H -0.6957 1.3436 1.4786
H -2.0664 0.9948 0.4123
H 1.4427 -1.4371 0.1647
C -1.2789 0.5505 1.0201
H -2.0560 -1.0597 -1.0318

**CC(=O)OC(C)(C)CCO, C7H14O3**

Frequencies (harmonic, cm-1): 34, 66, 94, 104, 127, 209, 228, 234, 274, 304, 322, 359, 425, 430, 450, 465, 540, 611, 635, 760, 834, 859, 948, 955, 974, 992, 1012, 1044, 1071, 1072, 1117, 1170, 1204, 1251, 1264, 1298, 1312, 1383, 1398, 1406, 1409, 1421, 1456, 1467, 1482, 1486, 1490, 1502, 1506, 1520, 1537, 1802, 3018, 3038, 3048, 3052, 3063, 3090, 3093, 3120, 3126, 3137, 3160, 3162, 3181, 3820
Zero-point energy: 130.7 kcal/mol
Entropy at 298.15 K (vibrations below 60 cm^-1 counted as 60): 447.7 J/(mol K)
Rotational constants (GHz): 1.708, 1.059, 0.785

24
C7H14O3
O -1.5095 1.8903 1.2168
C 1.5749 -0.4246 0.8215
C 0.5095 1.6469 -0.1588
H 0.5838 0.1795 -2.4386
H 2.5011 0.1485 0.8638
C 0.6984 0.1345 -0.2885
C -2.3690 -1.9979 -0.1023
C 1.2591 -0.1840 -1.6647
C -0.1182 2.1464 1.1336
C -0.9007 -1.7231 -0.2560
O -0.6653 -0.3977 -0.1703
H -2.5441 -3.0645 -0.1813
H -0.0978 1.9964 -0.9963
H 1.4990 2.0977 -0.2639
H 1.8137 -1.4675 0.6391
H 0.4030 1.7265 1.9994
H 1.0805 -0.3436 1.7880
H -2.7141 -1.6348 0.8642
H -1.6440 0.9981 0.8876
O -0.0558 -2.5607 -0.4313
H -2.9241 -1.4676 -0.8734
H -0.0074 3.2283 1.1859
H 2.2161 0.3241 -1.7821
H 1.4111 -1.2511 -1.7923

**CC(=O)OC(C)(C)CF, C6H11FO2**

Frequencies (harmonic, cm-1): 50, 61, 95, 157, 194, 200, 235, 260, 337, 342, 357, 410, 458, 558, 617, 646, 792, 881, 924, 947, 969, 1019, 1051, 1055, 1072, 1083, 1207, 1245, 1282, 1300, 1330, 1404, 1410, 1415, 1433, 1480, 1484, 1488, 1499, 1504, 1514, 1526, 1792, 3050, 3054, 3067, 3067, 3124, 3134, 3143, 3151, 3158, 3160, 3182
Zero-point energy: 104.9 kcal/mol
Entropy at 298.15 K (vibrations below 60 cm^-1 counted as 60): 420.5 J/(mol K)
Rotational constants (GHz): 2.187, 1.230, 1.118

20
C6H11FO2
H -0.1391 1.5090 1.4864
C -1.6852 -0.5258 0.4595
H 0.1383 -2.5115 0.0415
F 1.5966 0.5559 1.8216
H 2.0220 1.1905 -2.2878
H 0.7533 2.2765 -2.9116
C -0.1718 -0.4597 0.5846
O -0.5668 1.9526 -0.7557
C 0.2177 0.5048 1.6904
H -0.1958 0.1416 2.6320
H -2.1206 0.4589 0.3198
H 0.0300 -2.2284 1.7858
C 0.1822 1.1303 -1.2199
O 0.4407 -0.0699 -0.6737
H -2.1040 -0.9798 1.3571
C 0.4149 -1.8336 0.8465
C 0.9593 1.2985 -2.4922
H -1.9472 -1.1533 -0.3910
H 1.4985 -1.7767 0.9051
H 0.6769 0.5203 -3.1982

**CC(=O)OCC(C)(C)C(C)=O, C8H14O3**

Frequencies (harmonic, cm-1): 47, 73, 80, 95, 102, 164, 183, 220, 247, 256, 280, 310, 340, 369, 414, 461, 497, 553, 598, 629, 669, 687, 848, 885, 944, 964, 972, 990, 1012, 1038, 1072, 1075, 1089, 1168, 1224, 1254, 1256, 1294, 1350, 1394, 1398, 1405, 1414, 1429, 1465, 1480, 1484, 1485, 1488, 1494, 1499, 1511, 1520, 1759, 1800, 3037, 3043, 3048, 3066, 3070, 3110, 3116, 3122, 3125, 3131, 3144, 3154, 3168, 3183
Zero-point energy: 133.3 kcal/mol
Entropy at 298.15 K (vibrations below 60 cm^-1 counted as 60): 468.1 J/(mol K)
Rotational constants (GHz): 1.605, 0.877, 0.785

25
C8H14O3
H 0.5188 -2.2336 0.0925
C -1.2622 0.1047 -1.8209
H -1.4178 0.9648 0.4824
H 0.4606 2.4117 0.2021
H 0.1345 1.4129 2.3722
H -2.2464 -1.3539 -3.0288
H -0.0285 -2.2493 1.7781
H -1.8050 -0.6055 1.2261
C 1.2252 0.4121 -0.0260
C -1.1464 -0.0882 0.5301
C 0.4257 0.3636 2.3746
H 1.4488 0.2927 2.7430
O -1.0625 1.2902 -1.7494
H 1.6632 -1.9068 1.3887
C 0.3044 -0.2745 0.9904
C 1.4138 1.9039 0.0674
H -0.2181 -0.1638 3.0791
H 2.0474 2.1385 0.9238
H -0.4952 -1.2884 -3.2042
O 1.7782 -0.2380 -0.8871
C 0.6343 -1.7605 1.0630
H -1.4896 -0.0058 -3.9263
O -1.3801 -0.6988 -0.7428
H 1.8896 2.2553 -0.8421
C -1.3929 -0.6833 -3.0859

**CC(=O)OCC(C)(C)C(F)(F)F, C7H11F3O2**

Frequencies (harmonic, cm-1): 34, 48, 62, 81, 99, 173, 215, 222, 244, 249, 252, 312, 340, 342, 439, 442, 465, 581, 586, 606, 636, 667, 770, 880, 931, 953, 976, 998, 1032, 1048, 1073, 1086, 1165, 1186, 1203, 1240, 1281, 1294, 1326, 1351, 1404, 1409, 1421, 1440, 1481, 1488, 1498, 1502, 1513, 1523, 1531, 1808, 3055, 3057, 3067, 3072, 3127, 3136, 3137, 3141, 3144, 3147, 3184
Zero-point energy: 113.2 kcal/mol
Entropy at 298.15 K (vibrations below 60 cm^-1 counted as 60): 479.7 J/(mol K)
Rotational constants (GHz): 1.847, 0.491, 0.459

23
C7H11F3O2
F 1.2807 0.0160 -2.8457
H -0.3360 -2.7859 3.5033
H 0.5937 -1.2677 3.4421
O -0.0871 -0.7109 0.9901
H -2.0670 0.9824 -0.9102
H 0.9025 -1.2999 -0.7239
O -0.1784 -2.9539 0.9497
C -0.1784 -1.9252 1.5715
C 0.0129 -0.7407 -0.4384
H -1.1431 2.4899 -0.8988
H -0.8586 -1.2481 -0.8488
C 0.0891 0.7091 -0.9109
F 0.2680 1.9124 -2.9443
C 0.1934 0.6799 -2.4291
H 1.2598 1.4235 0.7384
H 1.4049 2.4176 -0.7136
H -1.2489 1.5061 0.5645
C -0.2765 -1.7981 3.0617
H 2.2379 0.8604 -0.6200
C -1.1758 1.4707 -0.5195
C 1.3307 1.3962 -0.3460
F -0.8652 0.0834 -2.9948
H -1.1586 -1.2171 3.3225